# Calculated bonds broken and formed (gas phase, 298.15 K, bond dissociation enthalpies in kcal/mol, ±0.6 kcal/mol)

COC(=O)c1ccncc1C=O + water, O -> COC(=O)O + 3-formylpyridine, O=Cc1cccnc1; broken C-C in COC(=O)c1ccncc1C=O 102.7, O-H in water, O 118.6; formed C-O in COC(=O)O 111.9, C-H in 3-formylpyridine, O=Cc1cccnc1 113.2; ΔH 221.3 - 225.1 = -3.8 kcal/mol